## Deprotonation enthalpies (calculated, gas phase, 298.15 K, ±2 kJ/mol)

### CC(CN)c1nn[nH]n1

ion formed: atom, deprotonation enthalpy (kJ/mol)
- CC(CN)c1nn[n-]n1: N, 1379.0
- CC(C[NH-])c1nn[nH]n1: N, 1629.8

### CC(CN)c1nncs1

- CC(C[NH-])c1nncs1: N, 1575.8

### CC(CNC1CCCC1)C1CCCCC1

- CC(C[N-]C1CCCC1)C1CCCCC1: N, 1610.0

### CC(CNO)c1cc[nH]n1

- CC(CNO)c1cc[n-]n1: N, 1446.5
- CC(CN[O-])c1cc[nH]n1: O, 1567.5
- CC(C[N-]O)c1cc[nH]n1: N, 1619.6

### CC(CO)C(=NO)C1CCCSC1

- CC(CO)C(=N[O-])C1CCCSC1: O, 1466.4
- CC(C[O-])C(=NO)C1CCCSC1: O, 1526.7

### CC(CO)C(C)c1ccncn1

- CC(C[O-])C(C)c1ccncn1: O, 1526.4